Heats of reaction, calculated (gas phase, 298.15 K, machine-learned potential, ±3 kJ/mol)

reaction	ΔH (kJ/mol)
C=Cc1cccc(C(C)=O)c1 + O[N+](=O)[O-] (nitric acid) = C=Cc1cccc(C(C)=O)c1[N+](=O)[O-] + O (water)	-92
C=Cc1cccc(C(C)=O)c1 + C=CC=C (1,3-butadiene) = CC(=O)c1cccc(C2CC=CCC2)c1	-158
C=Cc1cccc(C(C)=O)c1 + O (water) = CC(=O)c1cccc(CCO)c1	-31
C=Cc1cccc(C(C)=O)c1 + NO (hydroxylamine) = C=Cc1cccc(C(C)=NO)c1 + O (water)	-42
C=Cc1cccc(C(C)=O)c1 + C (methane) = C=C (ethylene) + CC(=O)c1cccc(C)c1	28
C=Cc1cccc(C(C)=O)c1 + CN (methylamine) = C=Cc1cccc(C(C)=NC)c1 + O (water)	1
C=Cc1cccc(C(C)=O)c1 + Br (hydrogen bromide) = CC(=O)c1cccc(CCBr)c1	-63
C=Cc1cccc(C(C)=O)c1 + C#N (hydrogen cyanide) = C=Cc1cccc(C(C)(O)C#N)c1	-34
CC(=O)Nc1cncc([N+](=O)[O-])c1 + ClCl (chlorine) = O=C(CCl)Nc1cncc([N+](=O)[O-])c1 + Cl (hydrogen chloride)	-110
CC(=O)Nc1cncc([N+](=O)[O-])c1 + 3 [H][H] (hydrogen) = CC(=O)Nc1cncc(N)c1 + 2 O (water)	-471
CC(=O)Nc1cncc([N+](=O)[O-])c1 + ClCl (chlorine) = CC(=O)Nc1cnc(Cl)c([N+](=O)[O-])c1 + Cl (hydrogen chloride)	-100
CC(=O)Nc1cncc([N+](=O)[O-])c1 + C (methane) = CC (ethane) + O=CNc1cncc([N+](=O)[O-])c1	39
CC(=O)Nc1cncc([N+](=O)[O-])c1 + O[N+](=O)[O-] (nitric acid) = CC(=O)Nc1cc([N+](=O)[O-])cnc1[N+](=O)[O-] + O (water)	-113
CC(=O)Nc1cncc([N+](=O)[O-])c1 + O (water) = CC(=O)O (acetic acid) + Nc1cncc([N+](=O)[O-])c1	1
CC(=O)Nc1cncc([N+](=O)[O-])c1 + O[N+](=O)[O-] (nitric acid) = CC(=O)Nc1cncc([N+](=O)[O-])c1[N+](=O)[O-] + O (water)	-76
CC(=O)Nc1cncc([N+](=O)[O-])c1 + ClCl (chlorine) = CC(=O)Nc1cncc([N+](=O)[O-])c1Cl + Cl (hydrogen chloride)	-95
C=CCC(C)(C)O + ClCl (chlorine) = C=CCC(C)(O)CCl + Cl (hydrogen chloride)	-121
C=CCC(C)(C)O = C=CC=C(C)C + O (water)	36
C=CCC(C)(C)O + O (water) = CC(O)CC(C)(C)O	-54
C=CCC(C)(C)O + C=CC=C (1,3-butadiene) = CC(C)(O)CC1CC=CCC1	-155
C=CCC(C)(C)O + Br (hydrogen bromide) = CC(Br)CC(C)(C)O	-72
C=CCC(C)(C)O + Cl (hydrogen chloride) = CC(Cl)CC(C)(C)O	-70
C=CCC(C)(C)O + O (water) = CC(C)(O)CCCO	-33
C=CCC(C)(C)O + ClCl (chlorine) = C=CC(Cl)C(C)(C)O + Cl (hydrogen chloride)	-127